# Enthalpies of isomers (calculated, isolated molecules, 298.15 K, from a machine-learned potential, ±0.01 eV)

## C11H12O

| isomer | relative enthalpy (eV) |
| --- | --- |
| C#CC[C@@H]1CC[C@H]1c1ccco1 | 0.000 |
| C#CC[C@@H]1CC[C@@H]1c1ccco1 | 0.064 |

## C8H15N3O2S

| isomer | relative enthalpy (eV) |
| --- | --- |
| O/N=C/[C@@H]1[C@@H](NO)N[C@@H]2CCCS[C@H]12 | 0.000 |
| O/N=C/[C@@H]1[C@@H](NO)N[C@H]2CCCS[C@@H]12 | 0.024 |
| O/N=C/[C@@H]1[C@H](NO)N[C@H]2CCCS[C@@H]12 | 0.025 |
| O/N=C/[C@@H]1[C@H](NO)N[C@@H]2CCCS[C@H]12 | 0.119 |